## Bond dissociation enthalpies of COC(=S)CS (computed, isolated molecules, 298.15 K, ±1.8 kJ/mol)

bond	radicals formed	bond dissociation enthalpy (kJ/mol)
C-O	[CH3] + [O]C(=S)CS	267.9
C-O	C[O] + S=[C]CS	404.2
C-C	CO[C]=S + [CH2]S	346.2
C-S	[CH2]C(=S)OC + [SH]	264.9
C-H	[CH2]OC(=S)CS + [H]	416.3
C-H	COC(=S)[CH]S + [H]	336.8
S-H	COC(=S)C[S] + [H]	367.1